Effects of one substituent, computed (gas phase, 298.15 K, ±2 kJ/mol)

Hydrolysis of the C(=O)-O bond with O:

substituent	molecule	product	reaction enthalpy (kJ/mol)
methylsulfinyl	CC(C)OC(=O)CS(C)=O	CC(C)O + CS(=O)CC(=O)O	13
isopropyl	CC(C)CC(=O)OC(C)C	CC(C)CC(=O)O + CC(C)O	19
amino	CC(C)OC(=O)CN	CC(C)O + NCC(=O)O	19
acetyl	CC(=O)CC(=O)OC(C)C	CC(=O)CC(=O)O + CC(C)O	19
methoxymethyl	COCCC(=O)OC(C)C	CC(C)O + COCCC(=O)O	20
2-furyl	CC(C)OC(=O)Cc1ccco1	CC(C)O + O=C(O)Cc1ccco1	20
methoxy	COCC(=O)OC(C)C	CC(C)O + COCC(=O)O	20
2-oxopropyl	CC(=O)CCC(=O)OC(C)C	CC(=O)CCC(=O)O + CC(C)O	20
chloromethyl	CC(C)OC(=O)CCCl	CC(C)O + O=C(O)CCCl	20
formyl	CC(C)OC(=O)CC=O	CC(C)O + O=CCC(=O)O	21
cyanomethyl	CC(C)OC(=O)CCC#N	CC(C)O + N#CCCC(=O)O	21
trifluoromethyl	CC(C)OC(=O)CC(F)(F)F	CC(C)O + O=C(O)CC(F)(F)F	21
benzyl	CC(C)OC(=O)CCc1ccccc1	CC(C)O + O=C(O)CCc1ccccc1	21
acetamido	CC(=O)NCC(=O)OC(C)C	CC(=O)NCC(=O)O + CC(C)O	21
4-aminophenyl	CC(C)OC(=O)Cc1ccc(N)cc1	CC(C)O + Nc1ccc(CC(=O)O)cc1	21
difluoromethyl	CC(C)OC(=O)CC(F)F	CC(C)O + O=C(O)CC(F)F	22
carbamoyl	CC(C)OC(=O)CC(N)=O	CC(C)O + NC(=O)CC(=O)O	22
4-fluorophenyl	CC(C)OC(=O)Cc1ccc(F)cc1	CC(C)O + O=C(O)Cc1ccc(F)cc1	22
cyano	CC(C)OC(=O)CC#N	CC(C)O + N#CCC(=O)O	24
carboxy	CC(C)OC(=O)CC(=O)O	CC(C)O + O=C(O)CC(=O)O	24

Proton affinity:

substituent	molecule	product	proton affinity (kJ/mol)
nitro	NCN1CCN([N+](=O)[O-])CC1	NCN1CC[NH+]([N+](=O)[O-])CC1	864
trifluoromethyl	NCN1CCN(C(F)(F)F)CC1	NCN1CC[NH+](C(F)(F)F)CC1	875
fluoro	NCN1CCN(F)CC1	NCN1CC[NH+](F)CC1	889
ethynyl	C#CN1CCN(CN)CC1	C#C[NH+]1CCN(CN)CC1	918
hydroxy	NCN1CCN(O)CC1	NCN1CC[NH+](O)CC1	924
bromo	NCN1CCN(Br)CC1	NCN1CC[NH+](Br)CC1	929
methylthio	CSN1CCN(CN)CC1	CS[NH+]1CCN(CN)CC1	937
vinyl	C=CN1CCN(CN)CC1	C=C[NH+]1CCN(CN)CC1	942
acetamido	CC(=O)NN1CCN(CN)CC1	CC(=O)N[NH+]1CCN(CN)CC1	946
acetoxy	CC(=O)ON1CCN(CN)CC1	CC(=O)O[NH+]1CCN(CN)CC1	948
H	NCN1CCNCC1	NCN1CC[NH2+]CC1	956
amino	NCN1CCN(N)CC1	NCN1CC[NH+](N)CC1	958
hydroxymethyl	NCN1CCN(CO)CC1	NCN1CC[NH+](CO)CC1	964
dimethylamino	CN(C)N1CCN(CN)CC1	CN(C)[NH+]1CCN(CN)CC1	968
phenyl	NCN1CCN(c2ccccc2)CC1	NCN1CC[NH+](c2ccccc2)CC1	971
methyl	CN1CCN(CN)CC1	C[NH+]1CCN(CN)CC1	979
ethyl	CCN1CCN(CN)CC1	CC[NH+]1CCN(CN)CC1	981
aminomethyl	NCN1CCN(CN)CC1	NCN1CC[NH+](CN)CC1	987
benzyl	NCN1CCN(Cc2ccccc2)CC1	NCN1CC[NH+](Cc2ccccc2)CC1	989
isopropyl	CC(C)N1CCN(CN)CC1	CC(C)[NH+]1CCN(CN)CC1	991

substituent	molecule	product	proton affinity (kJ/mol)
nitro	O=[N+]([O-])c1cccnc1[N+](=O)[O-]	O=[N+]([O-])c1ccc[nH+]c1[N+](=O)[O-]	816
carbamoyl	NC(=O)c1cccnc1[N+](=O)[O-]	NC(=O)c1ccc[nH+]c1[N+](=O)[O-]	859
methoxycarbonyl	COC(=O)c1cccnc1[N+](=O)[O-]	COC(=O)c1ccc[nH+]c1[N+](=O)[O-]	861
acetyl	CC(=O)c1cccnc1[N+](=O)[O-]	CC(=O)c1ccc[nH+]c1[N+](=O)[O-]	862
H	2-nitropyridine (O=[N+]([O-])c1ccccn1)	O=[N+]([O-])c1cccc[nH+]1	872
mercapto	O=[N+]([O-])c1ncccc1S	O=[N+]([O-])c1[nH+]cccc1S	878
acetoxy	CC(=O)Oc1cccnc1[N+](=O)[O-]	CC(=O)Oc1ccc[nH+]c1[N+](=O)[O-]	880
2-furyl	O=[N+]([O-])c1ncccc1-c1ccco1	O=[N+]([O-])c1[nH+]cccc1-c1ccco1	881
vinyl	C=Cc1cccnc1[N+](=O)[O-]	C=Cc1ccc[nH+]c1[N+](=O)[O-]	886
hydroxymethyl	O=[N+]([O-])c1ncccc1CO	O=[N+]([O-])c1[nH+]cccc1CO	887
methyl	Cc1cccnc1[N+](=O)[O-]	Cc1ccc[nH+]c1[N+](=O)[O-]	888
phenyl	O=[N+]([O-])c1ncccc1-c1ccccc1	O=[N+]([O-])c1[nH+]cccc1-c1ccccc1	888
4-aminophenyl	Nc1ccc(-c2cccnc2[N+](=O)[O-])cc1	Nc1ccc(-c2ccc[nH+]c2[N+](=O)[O-])cc1	908
dimethylamino	CN(C)c1cccnc1[N+](=O)[O-]	CN(C)c1ccc[nH+]c1[N+](=O)[O-]	922